Conformers (computed, gas phase, atoms numbered as in the SMILES, hydrogens last, machine-learned potential, ±0.4 kJ/mol):

**C[Si](C)(C)[C@H]1CC[C@H](OC(=O)[C@H]2CC[C@H]2Cc2csnn2)S1**

| conformer | shape | relative energy (kJ/mol) |
| --- | --- | --- |
| 1 | C1-Si2-C5-C6 -174°; C7-C8-O9-C10 167°; C8-O9-C10-O11 -1°; O9-C10-C12-C13 164°; C14-C15-C16-C17 180° | 0.00 |
| 2 | C1-Si2-C5-C6 68°; C7-C8-O9-C10 168°; C8-O9-C10-O11 5°; O9-C10-C12-C13 -34°; C14-C15-C16-C17 169° | 8.86 |
| 3 | C1-Si2-C5-C6 68°; C7-C8-O9-C10 170°; C8-O9-C10-O11 -3°; O9-C10-C12-C13 171°; C14-C15-C16-C17 -75° | 10.67 |
| 4 | C1-Si2-C5-C6 -173°; C7-C8-O9-C10 86°; C8-O9-C10-O11 -1°; O9-C10-C12-C13 -23°; C14-C15-C16-C17 -174° | 11.75 |
| 5 | C1-Si2-C5-C6 69°; C7-C8-O9-C10 91°; C8-O9-C10-O11 -4°; O9-C10-C12-C13 174°; C14-C15-C16-C17 -73° | 16.63 |

**C[Si](C)(C)[C@H]1CC[C@H](OC(=O)[C@@H]2CC[C@@H]2Cc2csnn2)S1**

| conformer | shape | relative energy (kJ/mol) |
| --- | --- | --- |
| 1 | C1-Si2-C5-C6 -171°; C7-C8-O9-C10 168°; C8-O9-C10-O11 -6°; O9-C10-C12-C13 28°; C14-C15-C16-C17 56° | 0.00 |
| 2 | C1-Si2-C5-C6 -174°; C7-C8-O9-C10 74°; C8-O9-C10-O11 1°; O9-C10-C12-C13 -116°; C14-C15-C16-C17 -174° | 7.67 |
| 3 | C1-Si2-C5-C6 67°; C7-C8-O9-C10 78°; C8-O9-C10-O11 1°; O9-C10-C12-C13 -112°; C14-C15-C16-C17 -173° | 7.74 |
| 4 | C1-Si2-C5-C6 -173°; C7-C8-O9-C10 172°; C8-O9-C10-O11 -1°; O9-C10-C12-C13 3°; C14-C15-C16-C17 74° | 7.77 |
| 5 | C1-Si2-C5-C6 -172°; C7-C8-O9-C10 82°; C8-O9-C10-O11 0°; O9-C10-C12-C13 -166°; C14-C15-C16-C17 71° | 11.99 |

**C[Si](C)(C)[C@H]1CC[C@H](OC(=O)c2nncc3nnccc23)CN1**

| conformer | shape | relative energy (kJ/mol) |
| --- | --- | --- |
| 1 | C1-Si2-C5-C6 67°; C7-C8-O9-C10 80°; C8-O9-C10-O11 3°; O9-C10-C12-N13 20°; Si2 on C5 equatorial; O9 on C8 equatorial | 0.00 |
| 2 | C1-Si2-C5-C6 67°; C7-C8-O9-C10 156°; C8-O9-C10-O11 -5°; O9-C10-C12-N13 -31°; Si2 on C5 equatorial; O9 on C8 equatorial | 0.61 |
| 3 | C1-Si2-C5-C6 -74°; C7-C8-O9-C10 158°; C8-O9-C10-O11 0°; O9-C10-C12-N13 139°; Si2 on C5 equatorial; O9 on C8 equatorial | 11.88 |
| 4 | C1-Si2-C5-C6 -76°; C7-C8-O9-C10 -63°; C8-O9-C10-O11 -4°; O9-C10-C12-N13 -28°; Si2 on C5 equatorial; O9 on C8 equatorial | 13.70 |

**C[Si](C)(C)[C@H]1CC[C@H](O[C@]23NCO[C@H](S(N)(=O)=O)[C@@]2(Cl)S3)S1**

| conformer | shape | relative energy (kJ/mol) |
| --- | --- | --- |
| 1 | C1-Si2-C5-C6 -171°; C7-C8-O9-C10 -166°; C8-O9-C10-N11 -44°; O13-C14-S15-N16 155°; C14-S15-N16-H42 101° | 0.00 |
| 2 | C1-Si2-C5-C6 67°; C7-C8-O9-C10 156°; C8-O9-C10-N11 -64°; O13-C14-S15-N16 152°; C14-S15-N16-H42 -131°; hydrogen bond N11-H···O17 2.21 Å | 0.92 |
| 3 | C1-Si2-C5-C6 68°; C7-C8-O9-C10 155°; C8-O9-C10-N11 -65°; O13-C14-S15-N16 52°; C14-S15-N16-H42 -93°; hydrogen bond N11-H···O18 2.16 Å | 1.86 |
| 4 | C1-Si2-C5-C6 -51°; C7-C8-O9-C10 165°; C8-O9-C10-N11 77°; O13-C14-S15-N16 43°; C14-S15-N16-H42 79° | 4.87 |